Reaction energies, calculated (gas phase, 298.15 K, machine-learned potential, ±0.6 kcal/mol):

reaction	heat of reaction (kcal/mol)
COCCC(C)SC + ClCl -> COCCC(C)SCCl + Cl	-27.8